Vibrations, calculated (isolated molecules, harmonic):

**CC(=O)O[C@@H](Cl)CP(C)C, C6H12ClO2P**

Harmonic vibrations (cm^-1): 34, 53, 60, 86, 102, 129, 184, 191, 209, 217, 243, 284, 308, 366, 447, 466, 598, 652, 683, 726, 736, 766, 805, 833, 883, 916, 951, 971, 988, 1045, 1071, 1130, 1193, 1238, 1255, 1314, 1317, 1333, 1386, 1413, 1452, 1467, 1470, 1478, 1479, 1482, 1487, 1829, 3027, 3029, 3044, 3066, 3106, 3114, 3115, 3130, 3141, 3142, 3142, 3184
Zero-point energy: 110.0 kcal/mol
Entropy at 298.15 K (vibrations below 60 cm^-1 counted as 60): 483.1 J/(mol K)
Rotational constants (GHz): 1.267, 0.615, 0.466

**CC(=O)OC[C@@H](Cl)c1ccc(C)cc1, C11H13ClO2**

Harmonic vibrations (cm^-1): 21, 30, 39, 53, 75, 92, 112, 160, 176, 206, 299, 315, 326, 365, 412, 428, 473, 520, 546, 607, 646, 672, 713, 732, 804, 832, 853, 856, 865, 965, 987, 999, 1008, 1019, 1040, 1065, 1073, 1074, 1108, 1134, 1203, 1235, 1241, 1255, 1272, 1292, 1328, 1340, 1383, 1399, 1418, 1418, 1448, 1480, 1487, 1489, 1496, 1503, 1556, 1626, 1665, 1799, 3040, 3065, 3088, 3107, 3128, 3137, 3141, 3158, 3166, 3170, 3182, 3183, 3188
Zero-point energy: 136.9 kcal/mol
Entropy at 298.15 K (vibrations below 60 cm^-1 counted as 60): 513.7 J/(mol K)
Rotational constants (GHz): 0.742, 0.445, 0.316

**CC(=O)OC[C@@H](Cl)c1ccc([N+](=O)[O-])cc1, C10H10ClNO4**

Harmonic vibrations (cm^-1): 20, 27, 48, 57, 66, 91, 112, 139, 159, 188, 268, 294, 308, 333, 386, 417, 459, 474, 526, 539, 607, 630, 642, 674, 703, 754, 783, 838, 853, 861, 871, 886, 987, 999, 1001, 1017, 1035, 1073, 1074, 1106, 1125, 1134, 1198, 1233, 1254, 1272, 1290, 1328, 1345, 1378, 1387, 1400, 1418, 1453, 1480, 1487, 1490, 1535, 1588, 1651, 1657, 1801, 3066, 3088, 3140, 3141, 3158, 3185, 3185, 3195, 3234, 3236
Zero-point energy: 121.3 kcal/mol
Entropy at 298.15 K (vibrations below 60 cm^-1 counted as 60): 530.5 J/(mol K)
Rotational constants (GHz): 0.682, 0.282, 0.223

**CC(C)(C)[C@@H](Cl)Cc1ccc(C#N)cc1, C13H16ClN**

Harmonic vibrations (cm^-1): 27, 44, 49, 65, 122, 149, 179, 221, 237, 241, 265, 269, 296, 328, 354, 377, 406, 408, 424, 453, 505, 519, 549, 566, 656, 695, 716, 743, 788, 837, 853, 860, 931, 951, 955, 959, 966, 978, 989, 1034, 1041, 1050, 1085, 1128, 1187, 1199, 1211, 1220, 1238, 1256, 1285, 1300, 1320, 1328, 1349, 1383, 1403, 1406, 1433, 1444, 1484, 1487, 1494, 1496, 1512, 1517, 1528, 1548, 1614, 1661, 2280, 3030, 3034, 3038, 3058, 3066, 3103, 3107, 3108, 3114, 3121, 3124, 3134, 3174, 3191, 3209, 3211
Zero-point energy: 162.5 kcal/mol
Entropy at 298.15 K (vibrations below 60 cm^-1 counted as 60): 518.0 J/(mol K)
Rotational constants (GHz): 1.390, 0.237, 0.225

**CC(C)(C)[C@@H](Cl)Cc1ccc(C(F)(F)F)cc1, C13H16ClF3**

Harmonic vibrations (cm^-1): 7, 25, 38, 48, 63, 113, 160, 182, 213, 228, 242, 260, 266, 296, 321, 336, 361, 379, 386, 407, 421, 427, 469, 507, 530, 584, 605, 638, 646, 700, 751, 761, 791, 838, 853, 861, 930, 951, 955, 960, 965, 978, 990, 1034, 1038, 1050, 1085, 1092, 1128, 1175, 1186, 1206, 1207, 1212, 1238, 1256, 1286, 1299, 1327, 1339, 1352, 1359, 1382, 1403, 1405, 1433, 1450, 1482, 1487, 1494, 1496, 1512, 1517, 1528, 1561, 1631, 1670, 3030, 3033, 3037, 3059, 3068, 3102, 3107, 3108, 3114, 3121, 3121, 3135, 3170, 3191, 3210, 3213
Zero-point energy: 166.7 kcal/mol
Entropy at 298.15 K (vibrations below 60 cm^-1 counted as 60): 554.1 J/(mol K)
Rotational constants (GHz): 1.107, 0.162, 0.156

**CC(C)(C)C[C@@H](Cl)Br, C6H12BrCl**

Harmonic vibrations (cm^-1): 5, 98, 154, 203, 219, 235, 271, 296, 301, 341, 373, 407, 453, 467, 685, 700, 769, 910, 929, 953, 956, 964, 1041, 1064, 1097, 1182, 1198, 1244, 1283, 1290, 1349, 1377, 1404, 1408, 1435, 1471, 1487, 1491, 1493, 1514, 1516, 1525, 3025, 3027, 3034, 3041, 3090, 3101, 3103, 3104, 3105, 3110, 3127, 3160
Zero-point energy: 106.6 kcal/mol
Entropy at 298.15 K (vibrations below 60 cm^-1 counted as 60): 419.3 J/(mol K)
Rotational constants (GHz): 1.753, 0.623, 0.516